Conformers (calculated, gas phase, atoms numbered as in the SMILES, hydrogens last, ±0.1 kcal/mol)

**NC(=O)N1C[C@@H](C(F)(F)F)[C@@H](Br)[C@H]2NCSC[C@@H]21**

conformer: shape | ΔE (kcal/mol)
1: H19-N1-C2-O3 149°; N1-C2-N4-C5 -43°; C5-C6-C7-F8 46°; C11 on C13 equatorial; N4 on C18 equatorial | 0.00
2: H19-N1-C2-O3 139°; N1-C2-N4-C5 -7°; C5-C6-C7-F8 51°; C11 on C13 equatorial; N4 on C18 equatorial | 2.35
3: H19-N1-C2-O3 -149°; N1-C2-N4-C5 -178°; C5-C6-C7-F8 176°; C11 on C13 equatorial; N4 on C18 equatorial | 2.52
4: H19-N1-C2-O3 158°; N1-C2-N4-C5 -173°; C5-C6-C7-F8 54°; C11 on C13 equatorial; N4 on C18 equatorial | 3.50
5: H19-N1-C2-O3 -145°; N1-C2-N4-C5 7°; C5-C6-C7-F8 -65°; C11 on C13 equatorial; N4 on C18 equatorial | 4.45

**CC(=O)c1ccc2cccc(Cl)c2c1**

conformer: shape; ΔE (kcal/mol)
1: C1-C2-C4-C5 -180°; 0.00
2: C1-C2-C4-C5 -1°; 1.23

**N[C@@H](O)/C=C\c1ccc(Cl)cc1**

conformer: shape | ΔE (kcal/mol)
1: H13-N1-C2-O3 51°; N1-C2-O3-H16 -175°; N1-C2-C4-C5 100°; C4-C5-C6-C7 145° | 0.00
2: H13-N1-C2-O3 70°; N1-C2-O3-H16 49°; N1-C2-C4-C5 149°; C4-C5-C6-C7 -145° | 0.47
3: H13-N1-C2-O3 169°; N1-C2-O3-H16 -44°; N1-C2-C4-C5 111°; C4-C5-C6-C7 -46° | 1.95

**O=C(O)[C@@H](C(F)F)[C@@H](O[C@@H]1Cc2nscc2[C@@H]1NO)C(F)F**

1: O1-C2-O3-H23 0°; O1-C2-C4-C5 179°; C2-C4-C5-F6 -72°; C2-C4-C8-O9 154°; C4-C8-O9-C10 -90° | 0.00
2: O1-C2-O3-H23 -2°; O1-C2-C4-C5 -27°; C2-C4-C5-F6 -166°; C2-C4-C8-O9 -11°; C4-C8-O9-C10 -88° | 1.64
3: O1-C2-O3-H23 -3°; O1-C2-C4-C5 -40°; C2-C4-C5-F6 -68°; C2-C4-C8-O9 -62°; C4-C8-O9-C10 -126° | 2.03
4: O1-C2-O3-H23 1°; O1-C2-C4-C5 124°; C2-C4-C5-F6 -177°; C2-C4-C8-O9 -66°; C4-C8-O9-C10 -131° | 2.82